Calculated proton affinities of ON=CC12CCCCC1CCCO2 (gas phase, 298.15 K, ±2 kJ/mol):

ion formed: atom, proton affinity (kJ/mol)
O[NH+]=CC12CCCCC1CCCO2: N, 896
ON=CC12CCCCC1CCC[OH+]2: O, 860